Calculated enthalpies of isomers of C6H5FN2O2 (gas phase, 298.15 K, ±0.5 kcal/mol):

{"isomer": "CC(=O)n1ccnc1C(=O)F", "delta_h_relative_to_the_lowest_isomer_listed_kcal_per_mol": 5.9}
{"isomer": "COC(=O)c1ccc(F)nn1", "delta_h_relative_to_the_lowest_isomer_listed_kcal_per_mol": 34.6}
{"isomer": "N#C[C@@H]1C(=O)NC(=O)[C@H]1CF", "delta_h_relative_to_the_lowest_isomer_listed_kcal_per_mol": 0.1}
{"isomer": "CC(=O)Oc1ncc(F)cn1", "delta_h_relative_to_the_lowest_isomer_listed_kcal_per_mol": 12.2}
{"isomer": "COC(=O)c1ccnc(F)n1", "delta_h_relative_to_the_lowest_isomer_listed_kcal_per_mol": 9.3}
{"isomer": "N#CC[C@@H]1C(=O)NC(=O)[C@H]1F", "delta_h_relative_to_the_lowest_isomer_listed_kcal_per_mol": 0.0}